Vibrations (computed, isolated molecules, harmonic)

CCOc1nonc1O, C4H6N2O3:

Frequencies (harmonic, cm-1): 71, 99, 137, 248, 275, 297, 355, 368, 450, 554, 577, 669, 742, 813, 821, 879, 927, 959, 1038, 1077, 1149, 1188, 1224, 1310, 1354, 1407, 1439, 1495, 1509, 1519, 1528, 1634, 1660, 3056, 3057, 3102, 3139, 3145, 3809
Zero-point energy: 294 kJ/mol
Entropy at 298.15 K (vibrations below 60 cm^-1 counted as 60): 379.0 J/(mol K)
Rotational constants (GHz): 3.440, 1.092, 0.837

CCOc1nonc1O[C@@](CNC(C)=O)(NCSC)B(O)O, C10H19BN4O6S:

Frequencies (harmonic, cm-1): 15, 22, 33, 34, 38, 52, 58, 74, 76, 90, 101, 109, 132, 148, 166, 171, 183, 203, 204, 226, 254, 272, 294, 298, 330, 357, 384, 412, 434, 445, 457, 498, 526, 551, 560, 568, 598, 613, 631, 654, 666, 703, 711, 734, 748, 753, 791, 794, 824, 844, 874, 883, 906, 929, 955, 980, 982, 1010, 1035, 1038, 1042, 1060, 1073, 1099, 1109, 1125, 1136, 1173, 1209, 1226, 1270, 1292, 1309, 1311, 1330, 1341, 1357, 1383, 1400, 1406, 1426, 1434, 1453, 1474, 1477, 1480, 1482, 1485, 1494, 1496, 1498, 1505, 1517, 1552, 1568, 1606, 1644, 1744, 3045, 3052, 3053, 3058, 3072, 3087, 3112, 3130, 3133, 3137, 3143, 3147, 3150, 3153, 3155, 3550, 3576, 3656, 3846
Zero-point energy: 847 kJ/mol
Entropy at 298.15 K (vibrations below 60 cm^-1 counted as 60): 706.7 J/(mol K)
Rotational constants (GHz): 0.372, 0.153, 0.145

CCOc1nsc(N)c1C(N)=O, C6H9N3O2S:

Frequencies (harmonic, cm-1): 55, 82, 97, 124, 125, 227, 243, 263, 269, 300, 310, 328, 338, 380, 400, 529, 569, 604, 610, 643, 658, 709, 718, 800, 819, 839, 890, 914, 1065, 1112, 1145, 1161, 1179, 1189, 1304, 1332, 1387, 1422, 1431, 1472, 1497, 1503, 1509, 1531, 1581, 1626, 1632, 1711, 3050, 3066, 3109, 3133, 3138, 3490, 3591, 3704, 3739
Zero-point energy: 423 kJ/mol
Entropy at 298.15 K (vibrations below 60 cm^-1 counted as 60): 458.6 J/(mol K)
Rotational constants (GHz): 1.137, 0.676, 0.426

CCOc1occ2c(C#N)cc(N(O)C(F)F)cc12, C12H10F2N2O3:

Frequencies (harmonic, cm-1): 18, 30, 58, 66, 81, 89, 104, 114, 166, 187, 192, 251, 258, 265, 309, 332, 352, 366, 382, 409, 440, 460, 491, 534, 586, 593, 612, 625, 635, 675, 682, 740, 746, 754, 824, 829, 907, 911, 920, 930, 988, 1018, 1064, 1078, 1100, 1111, 1134, 1158, 1168, 1186, 1229, 1247, 1299, 1311, 1319, 1376, 1376, 1380, 1399, 1412, 1418, 1434, 1484, 1494, 1509, 1528, 1544, 1602, 1631, 1686, 2275, 3055, 3056, 3103, 3138, 3145, 3158, 3215, 3227, 3308, 3814
Zero-point energy: 551 kJ/mol
Entropy at 298.15 K (vibrations below 60 cm^-1 counted as 60): 567.4 J/(mol K)
Rotational constants (GHz): 0.491, 0.244, 0.177